Computed bond dissociation enthalpy by substituent (isolated molecules, 298.15 K, ±2 kJ/mol):

substituent,molecule,product,bond dissociation enthalpy (kJ/mol)
aminomethyl,CC(=O)Cc1ccc(CN)cc1,CC(=O)Cc1[c]cc(CN)cc1 + [H],469.9
methoxy,COc1ccc(CC(C)=O)cc1,COc1c[c]c(CC(C)=O)cc1 + [H],470.9
H,CC(=O)Cc1ccccc1,CC(=O)Cc1[c]cccc1 + [H],471.0
bromo,CC(=O)Cc1ccc(Br)cc1,CC(=O)Cc1[c]cc(Br)cc1 + [H],471.7
trifluoromethyl,CC(=O)Cc1ccc(C(F)(F)F)cc1,CC(=O)Cc1[c]cc(C(F)(F)F)cc1 + [H],473.9
methoxycarbonyl,COC(=O)c1ccc(CC(C)=O)cc1,COC(=O)c1c[c]c(CC(C)=O)cc1 + [H],475.3

substituent,molecule,product,bond dissociation enthalpy (kJ/mol)
H,FC(F)(F)OCC=S,FC(F)(F)O[CH]C=S + [H],317.6
carbamoyl,NC(=O)C(=S)COC(F)(F)F,NC(=O)C(=S)[CH]OC(F)(F)F + [H],318.6
ethynyl,C#CC(=S)COC(F)(F)F,C#CC(=S)[CH]OC(F)(F)F + [H],324.5
2-hydroxyethyl,OCCC(=S)COC(F)(F)F,OCCC(=S)[CH]OC(F)(F)F + [H],325.4
tert-butyl,CC(C)(C)C(=S)COC(F)(F)F,CC(C)(C)C(=S)[CH]OC(F)(F)F + [H],325.8
methoxymethyl,COCC(=S)COC(F)(F)F,COCC(=S)[CH]OC(F)(F)F + [H],326.2
allyl,C=CCC(=S)COC(F)(F)F,C=CCC(=S)[CH]OC(F)(F)F + [H],326.4
fluoromethyl,FCC(=S)COC(F)(F)F,FCC(=S)[CH]OC(F)(F)F + [H],326.9
hydroxymethyl,OCC(=S)COC(F)(F)F,OCC(=S)[CH]OC(F)(F)F + [H],331.3
methoxy,COC(=S)COC(F)(F)F,COC(=S)[CH]OC(F)(F)F + [H],358.2

substituent,molecule,product,bond dissociation enthalpy (kJ/mol)
amino,CS(=O)(=O)c1cc2cccc(N)c2[nH]1,CS(=O)(=O)C1=Cc2cccc(N)c2[N]1 + [H],360.2
dimethylamino,CN(C)c1cccc2cc(S(C)(=O)=O)[nH]c12,CN(C)c1cccc2c1[N]C(S(C)(=O)=O)=C2 + [H],363.8
hydroxy,CS(=O)(=O)c1cc2cccc(O)c2[nH]1,CS(=O)(=O)C1=Cc2cccc(O)c2[N]1 + [H],373.0
acetamido,CC(=O)Nc1cccc2cc(S(C)(=O)=O)[nH]c12,CC(=O)Nc1cccc2c1[N]C(S(C)(=O)=O)=C2 + [H],379.6
mercapto,CS(=O)(=O)c1cc2cccc(S)c2[nH]1,CS(=O)(=O)C1=Cc2cccc(S)c2[N]1 + [H],382.8
isopropyl,CC(C)c1cccc2cc(S(C)(=O)=O)[nH]c12,CC(C)c1cccc2c1[N]C(S(C)(=O)=O)=C2 + [H],386.2
tert-butyl,CC(C)(C)c1cccc2cc(S(C)(=O)=O)[nH]c12,CC(C)(C)c1cccc2c1[N]C(S(C)(=O)=O)=C2 + [H],386.7
cyclopropyl,CS(=O)(=O)c1cc2cccc(C3CC3)c2[nH]1,CS(=O)(=O)C1=Cc2cccc(C3CC3)c2[N]1 + [H],387.4
ethyl,CCc1cccc2cc(S(C)(=O)=O)[nH]c12,CCc1cccc2c1[N]C(S(C)(=O)=O)=C2 + [H],388.9
methyl,Cc1cccc2cc(S(C)(=O)=O)[nH]c12,Cc1cccc2c1[N]C(S(C)(=O)=O)=C2 + [H],390.3
H,CS(=O)(=O)c1cc2ccccc2[nH]1,CS(=O)(=O)C1=Cc2ccccc2[N]1 + [H],392.7
fluoro,CS(=O)(=O)c1cc2cccc(F)c2[nH]1,CS(=O)(=O)C1=Cc2cccc(F)c2[N]1 + [H],395.8
chloro,CS(=O)(=O)c1cc2cccc(Cl)c2[nH]1,CS(=O)(=O)C1=Cc2cccc(Cl)c2[N]1 + [H],400.2
bromo,CS(=O)(=O)c1cc2cccc(Br)c2[nH]1,CS(=O)(=O)C1=Cc2cccc(Br)c2[N]1 + [H],400.9
hydroxymethyl,CS(=O)(=O)c1cc2cccc(CO)c2[nH]1,CS(=O)(=O)C1=Cc2cccc(CO)c2[N]1 + [H],401.2
ethynyl,C#Cc1cccc2cc(S(C)(=O)=O)[nH]c12,C#Cc1cccc2c1[N]C(S(C)(=O)=O)=C2 + [H],402.4
trifluoromethyl,CS(=O)(=O)c1cc2cccc(C(F)(F)F)c2[nH]1,CS(=O)(=O)C1=Cc2cccc(C(F)(F)F)c2[N]1 + [H],405.6
formyl,CS(=O)(=O)c1cc2cccc(C=O)c2[nH]1,CS(=O)(=O)C1=Cc2cccc(C=O)c2[N]1 + [H],414.9
acetyl,CC(=O)c1cccc2cc(S(C)(=O)=O)[nH]c12,CC(=O)c1cccc2c1[N]C(S(C)(=O)=O)=C2 + [H],415.8
carboxy,CS(=O)(=O)c1cc2cccc(C(=O)O)c2[nH]1,CS(=O)(=O)C1=Cc2cccc(C(=O)O)c2[N]1 + [H],425.3